Bonds broken and formed (computed, isolated molecules, 298.15 K, bond dissociation enthalpies in kJ/mol, ±2 kJ/mol)

C=CN1CCC(N)C1N + ClCl → Cl + C=CN1C(Cl)CC(N)C1N: ΔH -145 kJ/mol
  broken: H-C in C=CN1CCC(N)C1N 377, Cl-Cl in ClCl 242
  formed: H-Cl in Cl 431, C-Cl in C=CN1C(Cl)CC(N)C1N 333